Bond dissociation enthalpy by substituent, computed (gas phase, 298.15 K, from a machine-learned potential, ±0.02 eV)

{"substituent": "carboxy", "molecule": "CC(=O)NC(C(=O)O)c1ccccc1", "product": "CC(=O)N[CH]C(=O)O + [c]1ccccc1", "bond_dissociation_enthalpy_ev": 3.705}
{"substituent": "methoxycarbonyl", "molecule": "COC(=O)C(NC(C)=O)c1ccccc1", "product": "COC(=O)[CH]NC(C)=O + [c]1ccccc1", "bond_dissociation_enthalpy_ev": 3.736}
{"substituent": "methylthio", "molecule": "CSC(NC(C)=O)c1ccccc1", "product": "CS[CH]NC(C)=O + [c]1ccccc1", "bond_dissociation_enthalpy_ev": 4.075}
{"substituent": "methylsulfonyl", "molecule": "CC(=O)NC(c1ccccc1)S(C)(=O)=O", "product": "CC(=O)N[CH]S(C)(=O)=O + [c]1ccccc1", "bond_dissociation_enthalpy_ev": 4.131}
{"substituent": "H", "molecule": "CC(=O)NCc1ccccc1", "product": "[CH2]NC(C)=O + [c]1ccccc1", "bond_dissociation_enthalpy_ev": 4.170}
{"substituent": "dimethylamino", "molecule": "CC(=O)NC(c1ccccc1)N(C)C", "product": "CC(=O)N[CH]N(C)C + [c]1ccccc1", "bond_dissociation_enthalpy_ev": 4.182}

{"substituent": "tert-butyl", "molecule": "CSCC(C)CC(C)(C)C", "product": "CSC[CH]CC(C)(C)C + [CH3]", "bond_dissociation_enthalpy_ev": 3.686}
{"substituent": "bromo", "molecule": "CSCC(C)CBr", "product": "CSC[CH]CBr + [CH3]", "bond_dissociation_enthalpy_ev": 3.715}
{"substituent": "benzyl", "molecule": "CSCC(C)CCc1ccccc1", "product": "CSC[CH]CCc1ccccc1 + [CH3]", "bond_dissociation_enthalpy_ev": 3.741}
{"substituent": "methylthio", "molecule": "CSCC(C)CSC", "product": "CSC[CH]CSC + [CH3]", "bond_dissociation_enthalpy_ev": 3.747}
{"substituent": "trifluoromethyl", "molecule": "CSCC(C)CC(F)(F)F", "product": "CSC[CH]CC(F)(F)F + [CH3]", "bond_dissociation_enthalpy_ev": 3.755}
{"substituent": "aminomethyl", "molecule": "CSCC(C)CCN", "product": "CSC[CH]CCN + [CH3]", "bond_dissociation_enthalpy_ev": 3.756}
{"substituent": "ethyl", "molecule": "CCCC(C)CSC", "product": "CCC[CH]CSC + [CH3]", "bond_dissociation_enthalpy_ev": 3.761}
{"substituent": "methyl", "molecule": "CCC(C)CSC", "product": "CC[CH]CSC + [CH3]", "bond_dissociation_enthalpy_ev": 3.764}
{"substituent": "isopropyl", "molecule": "CSCC(C)CC(C)C", "product": "CSC[CH]CC(C)C + [CH3]", "bond_dissociation_enthalpy_ev": 3.770}
{"substituent": "dimethylamino", "molecule": "CSCC(C)CN(C)C", "product": "CSC[CH]CN(C)C + [CH3]", "bond_dissociation_enthalpy_ev": 3.772}
{"substituent": "mercapto", "molecule": "CSCC(C)CS", "product": "CSC[CH]CS + [CH3]", "bond_dissociation_enthalpy_ev": 3.775}
{"substituent": "H", "molecule": "CSCC(C)C", "product": "C[CH]CSC + [CH3]", "bond_dissociation_enthalpy_ev": 3.776}
{"substituent": "chloro", "molecule": "CSCC(C)CCl", "product": "CSC[CH]CCl + [CH3]", "bond_dissociation_enthalpy_ev": 3.778}
{"substituent": "cyclopropyl", "molecule": "CSCC(C)CC1CC1", "product": "CSC[CH]CC1CC1 + [CH3]", "bond_dissociation_enthalpy_ev": 3.778}
{"substituent": "acetoxy", "molecule": "CSCC(C)COC(C)=O", "product": "CSC[CH]COC(C)=O + [CH3]", "bond_dissociation_enthalpy_ev": 3.783}
{"substituent": "phenyl", "molecule": "CSCC(C)Cc1ccccc1", "product": "CSC[CH]Cc1ccccc1 + [CH3]", "bond_dissociation_enthalpy_ev": 3.784}
{"substituent": "hydroxymethyl", "molecule": "CSCC(C)CCO", "product": "CSC[CH]CCO + [CH3]", "bond_dissociation_enthalpy_ev": 3.787}
{"substituent": "formyl", "molecule": "CSCC(C)CC=O", "product": "CSC[CH]CC=O + [CH3]", "bond_dissociation_enthalpy_ev": 3.790}
{"substituent": "vinyl", "molecule": "C=CCC(C)CSC", "product": "C=CC[CH]CSC + [CH3]", "bond_dissociation_enthalpy_ev": 3.790}
{"substituent": "methylsulfonyl", "molecule": "CSCC(C)CS(C)(=O)=O", "product": "CSC[CH]CS(C)(=O)=O + [CH3]", "bond_dissociation_enthalpy_ev": 3.794}
{"substituent": "methoxycarbonyl", "molecule": "COC(=O)CC(C)CSC", "product": "COC(=O)C[CH]CSC + [CH3]", "bond_dissociation_enthalpy_ev": 3.794}
{"substituent": "hydroxy", "molecule": "CSCC(C)CO", "product": "CSC[CH]CO + [CH3]", "bond_dissociation_enthalpy_ev": 3.802}
{"substituent": "amino", "molecule": "CSCC(C)CN", "product": "CSC[CH]CN + [CH3]", "bond_dissociation_enthalpy_ev": 3.804}
{"substituent": "acetyl", "molecule": "CSCC(C)CC(C)=O", "product": "CSC[CH]CC(C)=O + [CH3]", "bond_dissociation_enthalpy_ev": 3.811}
{"substituent": "nitro", "molecule": "CSCC(C)C[N+](=O)[O-]", "product": "CSC[CH]C[N+](=O)[O-] + [CH3]", "bond_dissociation_enthalpy_ev": 3.815}
{"substituent": "carboxy", "molecule": "CSCC(C)CC(=O)O", "product": "CSC[CH]CC(=O)O + [CH3]", "bond_dissociation_enthalpy_ev": 3.819}
{"substituent": "carbamoyl", "molecule": "CSCC(C)CC(N)=O", "product": "CSC[CH]CC(N)=O + [CH3]", "bond_dissociation_enthalpy_ev": 3.822}
{"substituent": "acetamido", "molecule": "CSCC(C)CNC(C)=O", "product": "CSC[CH]CNC(C)=O + [CH3]", "bond_dissociation_enthalpy_ev": 3.830}
{"substituent": "methoxy", "molecule": "COCC(C)CSC", "product": "COC[CH]CSC + [CH3]", "bond_dissociation_enthalpy_ev": 3.834}
{"substituent": "fluoro", "molecule": "CSCC(C)CF", "product": "CSC[CH]CF + [CH3]", "bond_dissociation_enthalpy_ev": 3.838}
{"substituent": "ethynyl", "molecule": "C#CCC(C)CSC", "product": "C#CC[CH]CSC + [CH3]", "bond_dissociation_enthalpy_ev": 3.852}
{"substituent": "cyano", "molecule": "CSCC(C)CC#N", "product": "CSC[CH]CC#N + [CH3]", "bond_dissociation_enthalpy_ev": 3.877}

{"substituent": "vinyl", "molecule": "C=CC(O)C(=O)OCCl", "product": "C=C[C](O)C(=O)OCCl + [H]", "bond_dissociation_enthalpy_ev": 3.096}
{"substituent": "ethynyl", "molecule": "C#CC(O)C(=O)OCCl", "product": "C#C[C](O)C(=O)OCCl + [H]", "bond_dissociation_enthalpy_ev": 3.252}
{"substituent": "formyl", "molecule": "O=CC(O)C(=O)OCCl", "product": "O=C[C](O)C(=O)OCCl + [H]", "bond_dissociation_enthalpy_ev": 3.288}
{"substituent": "phenyl", "molecule": "O=C(OCCl)C(O)c1ccccc1", "product": "O=C(OCCl)[C](O)c1ccccc1 + [H]", "bond_dissociation_enthalpy_ev": 3.300}
{"substituent": "amino", "molecule": "NC(O)C(=O)OCCl", "product": "N[C](O)C(=O)OCCl + [H]", "bond_dissociation_enthalpy_ev": 3.320}
{"substituent": "carboxy", "molecule": "O=C(O)C(O)C(=O)OCCl", "product": "O=C(O)[C](O)C(=O)OCCl + [H]", "bond_dissociation_enthalpy_ev": 3.352}
{"substituent": "carbamoyl", "molecule": "NC(=O)C(O)C(=O)OCCl", "product": "NC(=O)[C](O)C(=O)OCCl + [H]", "bond_dissociation_enthalpy_ev": 3.360}
{"substituent": "acetyl", "molecule": "CC(=O)C(O)C(=O)OCCl", "product": "CC(=O)[C](O)C(=O)OCCl + [H]", "bond_dissociation_enthalpy_ev": 3.369}
{"substituent": "cyano", "molecule": "N#CC(O)C(=O)OCCl", "product": "N#C[C](O)C(=O)OCCl + [H]", "bond_dissociation_enthalpy_ev": 3.409}
{"substituent": "acetamido", "molecule": "CC(=O)NC(O)C(=O)OCCl", "product": "CC(=O)N[C](O)C(=O)OCCl + [H]", "bond_dissociation_enthalpy_ev": 3.431}
{"substituent": "cyclopropyl", "molecule": "O=C(OCCl)C(O)C1CC1", "product": "O=C(OCCl)[C](O)C1CC1 + [H]", "bond_dissociation_enthalpy_ev": 3.527}
{"substituent": "methyl", "molecule": "CC(O)C(=O)OCCl", "product": "C[C](O)C(=O)OCCl + [H]", "bond_dissociation_enthalpy_ev": 3.528}
{"substituent": "dimethylamino", "molecule": "CN(C)C(O)C(=O)OCCl", "product": "CN(C)[C](O)C(=O)OCCl + [H]", "bond_dissociation_enthalpy_ev": 3.557}
{"substituent": "hydroxy", "molecule": "O=C(OCCl)C(O)O", "product": "O=C(OCCl)[C](O)O + [H]", "bond_dissociation_enthalpy_ev": 3.566}
{"substituent": "isopropyl", "molecule": "CC(C)C(O)C(=O)OCCl", "product": "CC(C)[C](O)C(=O)OCCl + [H]", "bond_dissociation_enthalpy_ev": 3.573}
{"substituent": "ethyl", "molecule": "CCC(O)C(=O)OCCl", "product": "CC[C](O)C(=O)OCCl + [H]", "bond_dissociation_enthalpy_ev": 3.574}
{"substituent": "methoxycarbonyl", "molecule": "COC(=O)C(O)C(=O)OCCl", "product": "COC(=O)[C](O)C(=O)OCCl + [H]", "bond_dissociation_enthalpy_ev": 3.587}
{"substituent": "benzyl", "molecule": "O=C(OCCl)C(O)Cc1ccccc1", "product": "O=C(OCCl)[C](O)Cc1ccccc1 + [H]", "bond_dissociation_enthalpy_ev": 3.590}
{"substituent": "mercapto", "molecule": "O=C(OCCl)C(O)S", "product": "O=C(OCCl)[C](O)S + [H]", "bond_dissociation_enthalpy_ev": 3.593}
{"substituent": "methoxy", "molecule": "COC(O)C(=O)OCCl", "product": "CO[C](O)C(=O)OCCl + [H]", "bond_dissociation_enthalpy_ev": 3.636}
{"substituent": "H", "molecule": "O=C(CO)OCCl", "product": "O=C([CH]O)OCCl + [H]", "bond_dissociation_enthalpy_ev": 3.647}
{"substituent": "methylthio", "molecule": "CSC(O)C(=O)OCCl", "product": "CS[C](O)C(=O)OCCl + [H]", "bond_dissociation_enthalpy_ev": 3.662}
{"substituent": "tert-butyl", "molecule": "CC(C)(C)C(O)C(=O)OCCl", "product": "CC(C)(C)[C](O)C(=O)OCCl + [H]", "bond_dissociation_enthalpy_ev": 3.678}
{"substituent": "hydroxymethyl", "molecule": "O=C(OCCl)C(O)CO", "product": "O=C(OCCl)[C](O)CO + [H]", "bond_dissociation_enthalpy_ev": 3.716}
{"substituent": "chloro", "molecule": "O=C(OCCl)C(O)Cl", "product": "O=C(OCCl)[C](O)Cl + [H]", "bond_dissociation_enthalpy_ev": 3.742}
{"substituent": "aminomethyl", "molecule": "NCC(O)C(=O)OCCl", "product": "NC[C](O)C(=O)OCCl + [H]", "bond_dissociation_enthalpy_ev": 3.785}
{"substituent": "bromo", "molecule": "O=C(OCCl)C(O)Br", "product": "O=C(OCCl)[C](O)Br + [H]", "bond_dissociation_enthalpy_ev": 3.806}
{"substituent": "trifluoromethyl", "molecule": "O=C(OCCl)C(O)C(F)(F)F", "product": "O=C(OCCl)[C](O)C(F)(F)F + [H]", "bond_dissociation_enthalpy_ev": 3.806}
{"substituent": "methylsulfonyl", "molecule": "CS(=O)(=O)C(O)C(=O)OCCl", "product": "CS(=O)(=O)[C](O)C(=O)OCCl + [H]", "bond_dissociation_enthalpy_ev": 3.823}
{"substituent": "acetoxy", "molecule": "CC(=O)OC(O)C(=O)OCCl", "product": "CC(=O)O[C](O)C(=O)OCCl + [H]", "bond_dissociation_enthalpy_ev": 3.824}
{"substituent": "fluoro", "molecule": "O=C(OCCl)C(O)F", "product": "O=C(OCCl)[C](O)F + [H]", "bond_dissociation_enthalpy_ev": 3.918}
{"substituent": "nitro", "molecule": "O=C(OCCl)C(O)[N+](=O)[O-]", "product": "O=C(OCCl)[C](O)[N+](=O)[O-] + [H]", "bond_dissociation_enthalpy_ev": 4.045}